Computed geometry of O=C(CF)OCF, C3H4F2O2 (gas phase, Å, at the energy minimum)

11
O=C(CF)OCF C3H4F2O2
O -0.13 1.59 -0.02
C 0.05 0.48 0.36
C 0.59 0.06 1.70
F 0.78 1.16 2.50
O -0.21 -0.65 -0.37
C -0.62 -0.43 -1.69
F 0.47 -0.27 -2.48
H 1.55 -0.45 1.55
H -0.11 -0.62 2.18
H -1.14 -1.33 -1.99
H -1.23 0.46 -1.75

Rotational constants (GHz): 7.401, 1.348, 1.256